Proton affinities, computed (gas phase, 298.15 K, ±0.5 kcal/mol)

C#CCCC(=O)C(C)=O:

ion formed,atom,proton affinity (kcal/mol)
C#CCCC(=O)C(C)=[OH+],O,191.9
C#CCCC(=[OH+])C(C)=O,O,190.6

C=C(C)CC(=O)C(=O)CCC#N:

ion formed,atom,proton affinity (kcal/mol)
C=C(C)CC(=[OH+])C(=O)CCC#N,O,193.7
C=C(C)CC(=O)C(=O)CCC#[NH+],N,193.2
C=C(C)CC(=O)C(=[OH+])CCC#N,O,187.6

C=C(C)CC(=O)C(=O)CCN:

ion formed,atom,proton affinity (kcal/mol)
C=C(C)CC(=O)C(=O)CC[NH3+],N,223.4